Bonds broken and formed (calculated, isolated molecules, 298.15 K, bond dissociation enthalpies in kJ/mol, ±2 kJ/mol):

COC(=O)C1CCC(Cl)CC1 + C (methane) → CC(=O)C1CCC(Cl)CC1 + CO (methanol)
Broken: C-O in COC(=O)C1CCC(Cl)CC1 419.3, C-H in C (methane) 438.0
Formed: C-C in CC(=O)C1CCC(Cl)CC1 351.7, O-H in CO (methanol) 438.1
ΔH = 857.3 - 789.8 = 67.5 kJ/mol

COC(=O)C1CCC(F)CC1 + S (hydrogen sulfide) → COC(=O)S + FC1CCCCC1 (fluorocyclohexane)
Broken: C-C in COC(=O)C1CCC(F)CC1 387.9, S-H in S (hydrogen sulfide) 380.5
Formed: C-S in COC(=O)S 331.8, C-H in FC1CCCCC1 (fluorocyclohexane) 415.6
ΔH = 768.4 - 747.4 = 21.0 kJ/mol